Relaxed molecules: calculated positions (Å); atoms in the order of the SMILES, hydrogens last

# COC(=O)C/C(O)=C/S

atom x y z
C1 -0.531 -1.090 -2.972
O2 -0.892 -1.033 -1.583
C3 0.076 -0.612 -0.773
O4 1.177 -0.289 -1.162
C5 -0.338 -0.620 0.676
C6 0.252 0.528 1.443
O7 1.599 0.706 1.343
C8 -0.479 1.299 2.253
S9 0.145 2.616 3.224
H10 0.329 -1.739 -3.110
H11 -1.401 -1.487 -3.479
H12 -0.291 -0.094 -3.335
H13 -1.421 -0.622 0.753
H14 0.032 -1.564 1.089
H15 1.868 0.390 0.466
H16 -1.536 1.118 2.360
H17 1.410 2.493 2.807

# C=C/C=C(/C(=O)[S@](C)=O)C(F)F

atom x y z
C1 -0.381 -0.672 3.310
C2 0.153 -1.070 2.146
C3 -0.228 -0.417 0.914
C4 0.235 -0.733 -0.319
C5 -0.182 -0.013 -1.522
O6 0.239 -0.245 -2.634
S7 -1.510 1.302 -1.522
C8 -0.375 2.571 -2.114
O9 -1.952 1.735 -0.174
C10 1.229 -1.838 -0.555
F11 0.739 -3.023 -0.098
F12 2.379 -1.602 0.137
H13 -0.112 -1.142 4.244
H14 -1.100 0.137 3.342
H15 0.870 -1.877 2.120
H16 -0.943 0.392 0.995
H17 0.097 2.225 -3.029
H18 -0.986 3.449 -2.301
H19 0.353 2.776 -1.332
H20 1.479 -1.953 -1.605

# C=C/C=C(\C(=O)C=O)c1cccs1

atom x y z
C1 2.107 0.522 -3.324
C2 1.290 0.907 -2.332
C3 0.971 0.023 -1.233
C4 0.149 0.290 -0.191
C5 -0.534 1.606 -0.066
O6 0.000 2.685 -0.226
C7 -2.041 1.619 0.194
O8 -2.763 0.695 -0.074
C9 -0.151 -0.684 0.854
C10 -0.421 -0.423 2.175
C11 -0.650 -1.597 2.937
C12 -0.556 -2.731 2.181
S13 -0.201 -2.377 0.546
H14 2.343 1.183 -4.144
H15 2.554 -0.463 -3.328
H16 0.865 1.901 -2.335
H17 1.425 -0.963 -1.268
H18 -2.411 2.591 0.558
H19 -0.427 0.575 2.589
H20 -0.870 -1.602 3.992
H21 -0.681 -3.753 2.497